**Tautomers (computed, gas phase, 298.15 K, machine-learned potential, ±1.5 kJ/mol)**

tautomer A,tautomer B,ΔH (A to B) (kJ/mol),ΔG (A to B) (kJ/mol)
CC=CCC=O,CC=CC=CO,15.9,19.1
OC(O)=CCCBr,O=C(O)CCCBr,-103.4,-103.9
CCC=C(O)N=CF,CCCC(=O)N=CF,-57.8,-58.4
O=C1CC=NC(=S)C1,Oc1ccnc(S)c1,-94.7,-92.2
O=c1cc[nH]c(S)c1,Oc1ccnc(S)c1,-25.8,-23.5
OC1=CC=NC(=S)C1,Oc1ccnc(S)c1,-108.8,-108.1
O=C1C=CNC(=S)C1,Oc1ccnc(S)c1,-30.4,-29.4